**Electron affinities of radicals, computed (gas phase, 298.15 K, ±0.6 kcal/mol)**

| radical | anion | electron affinity (kcal/mol) |
| --- | --- | --- |
| [CH2]S(=O)CCc1ccc(C#N)cc1 | [CH2-]S(=O)CCc1ccc(C#N)cc1 | 50.1 |
| CS(=O)[CH]Cc1ccc(C#N)cc1 | CS(=O)[CH-]Cc1ccc(C#N)cc1 | 48.6 |
| CC#C[C](C=O)C=COC(F)(F)F | CC#C[C-](C=O)C=COC(F)(F)F | 53.7 |
| [C]#CCC=CCOC(C=C)C(C)(C)C | [C-]#CCC=CCOC(C=C)C(C)(C)C | 74.8 |